Calculated electron affinities of radicals (gas phase, 298.15 K, ±0.6 kcal/mol)

radical                                  anion                                     electron affinity (kcal/mol)
O=C([N]c1cccnn1)c1ccccc1Cl               O=C([N-]c1cccnn1)c1ccccc1Cl               80.4
O=C([N]c1ccco1)c1cc(N=Cc2ccccc2)co1      O=C([N-]c1ccco1)c1cc(N=Cc2ccccc2)co1      63.8
O=C([N]c1ccco1)c1ccccc1                  O=C([N-]c1ccco1)c1ccccc1                  60.8
O=C([N]c1ccncc1)C1(C=NO)CCCN1C#Cn1ncnn1  O=C([N-]c1ccncc1)C1(C=NO)CCCN1C#Cn1ncnn1  84.7
[O]N=CC1(C(=O)Nc2ccncc2)CCCN1C#Cn1ncnn1  O=C(Nc1ccncc1)C1(C=N[O-])CCCN1C#Cn1ncnn1  61.0
O=C([N]c1ccncc1)Nc1cncnc1                O=C([N-]c1ccncc1)Nc1cncnc1                83.1
O=C([N]c1cncnc1)Nc1ccncc1                O=C([N-]c1cncnc1)Nc1ccncc1                82.0
O=C([N]c1ccncn1)c1ccccc1                 O=C([N-]c1ccncn1)c1ccccc1                 83.8
O=C([N]c1ccnnc1)C1CCCCOC1                O=C([N-]c1ccnnc1)C1CCCCOC1                83.3
O=C(Nc1ccnnc1)[C]1CCCCOC1                O=C(Nc1ccnnc1)[C-]1CCCCOC1                54.4
O=C([N]c1ccnnc1)c1ccnc2ccnnc12           O=C([N-]c1ccnnc1)c1ccnc2ccnnc12           86.7
O=C([N]c1ccnnc1C(F)(F)F)c1ccccc1         O=C([N-]c1ccnnc1C(F)(F)F)c1ccccc1         92.1
O=C([N]c1ccno1)n1nc(O)nc1OC(F)(F)F       O=C([N-]c1ccno1)n1nc(O)nc1OC(F)(F)F       88.7
[O]c1nc(OC(F)(F)F)n(C(=O)Nc2ccno2)n1     O=C(Nc1ccno1)n1nc([O-])nc1OC(F)(F)F       85.3
O=C([N]c1ccns1)c1cc[nH]n1                O=C([N-]c1ccns1)c1cc[nH]n1                71.8
O=C(Nc1ccns1)C1=N[N]C=C1                 O=C(Nc1ccns1)c1cc[n-]n1                   92.7
O=C([N]c1ccns1)c1nnn[nH]1                O=C([N-]c1ccns1)c1nnn[nH]1                90.1
O=C(Nc1ccns1)C1=NN=N[N]1                 O=C(Nc1ccns1)c1nnn[n-]1                   115.5